Calculated positions (Å), displacements from the relaxed shape (Å), forces (meV/Å, ±9) and work on the way back, half of force times distance (meV), a distorted molecule. Atoms in the order of the SMILES, hydrogens last

COC(=O)[C@@H]1C(=O)NC(=O)[C@@H]1c1ccc(C)cc1:

31
positions, displacements, forces, work
C -2.902 1.199 0.435 -0.031 0.081 0.012 1047 -4937 -846 221
O -1.748 1.546 -0.369 0.003 -0.062 -0.037 -57 1595 1561 78
C -1.305 0.767 -1.349 0.084 -0.053 -0.004 -3510 -1037 606 121
O -1.983 -0.163 -1.743 -0.022 0.024 -0.073 844 -242 -91 9
C -0.098 1.259 -1.961 0.020 -0.059 0.035 2155 1600 -777 39
C -0.189 0.958 -3.482 -0.006 -0.037 0.001 5386 -3999 7604 -62
O -0.798 1.533 -4.214 0.041 -0.024 0.104 -5211 4592 -6735 512
N 0.684 -0.101 -3.709 0.038 -0.015 -0.011 -899 7646 12771 145
C 1.320 -0.562 -2.593 -0.028 -0.049 -0.009 -5735 10900 255 188
O 2.110 -1.304 -2.589 0.056 0.182 -0.048 9966 -11812 45 797
C 1.308 0.501 -1.460 0.201 -0.013 0.020 -8818 -2709 -4453 913
C 1.014 -0.011 -0.230 0.015 0.039 -0.139 54 -2354 8953 668
C 1.390 0.737 0.945 -0.061 0.035 -0.045 1648 1438 -1373 -6
C 1.315 0.324 2.263 0.014 0.085 -0.028 -1981 -3894 -4 179
C 0.784 -0.985 2.542 0.083 0.007 -0.005 -1197 -586 -652 50
C 0.625 -1.567 4.009 0.053 -0.052 0.060 -1027 1635 -4030 191
C 0.240 -1.764 1.432 -0.011 -0.022 -0.028 2016 1888 3040 74
C 0.404 -1.250 0.184 0.007 0.033 0.027 -668 -814 -4110 71
H -3.035 1.753 1.304 0.024 -0.117 0.125 202 1899 740 62
H -3.808 1.003 -0.126 -0.074 0.010 0.098 3 700 -406 17
H -2.700 0.142 0.877 -0.085 -0.024 -0.003 -84 1455 -777 13
H -0.047 2.364 -1.790 -0.028 -0.024 0.050 88 -946 -186 -5
H 0.596 -0.450 -4.449 -0.106 0.108 0.137 -895 -7404 -13916 1306
H 1.918 1.236 -1.516 -0.058 0.060 0.002 4854 4143 -503 17
H 1.968 1.685 0.760 0.048 0.023 -0.055 -846 -744 139 33
H 1.497 0.777 3.195 -0.161 -0.063 0.079 899 1635 328 111
H 1.461 -2.111 4.211 0.053 0.060 0.018 2203 -1727 765 -13
H 0.562 -0.757 4.659 -0.003 -0.055 -0.013 -381 1172 1359 40
H -0.255 -2.171 3.964 0.090 -0.080 -0.106 -477 -361 499 33
H -0.110 -2.772 1.624 0.106 -0.069 -0.010 -240 238 -267 20
H -0.013 -1.953 -0.599 -0.053 -0.066 0.066 664 1033 460 37

Sum of the work: 5859 meV. Energy above the relaxed shape: 5761 meV